**Calculated conformers (gas phase, atoms numbered as in the SMILES, hydrogens last, ±0.4 kJ/mol)**

C[C@@H](N[C@@H]1CO1)C(=O)O

| conformer | shape | energy above the lowest (kJ/mol) |
| --- | --- | --- |
| 1 | C1-C2-N3-C4 -56°; C2-N3-C4-C5 152°; C1-C2-C7-O8 -96°; C2-C7-O9-H18 -176° | 0.0 |
| 2 | C1-C2-N3-C4 -151°; C2-N3-C4-C5 147°; C1-C2-C7-O8 75°; C2-C7-O9-H18 -3°; hydrogen bond O9-H···N3 1.96 Å | 1.5 |
| 3 | C1-C2-N3-C4 41°; C2-N3-C4-C5 141°; C1-C2-C7-O8 81°; C2-C7-O9-H18 5°; hydrogen bond O9-H···O6 1.76 Å | 4.0 |
| 4 | C1-C2-N3-C4 -169°; C2-N3-C4-C5 141°; C1-C2-C7-O8 -117°; C2-C7-O9-H18 180° | 4.4 |
| 5 | C1-C2-N3-C4 -67°; C2-N3-C4-C5 151°; C1-C2-C7-O8 94°; C2-C7-O9-H18 178° | 4.4 |

CCO[C@@]12CCC[C@@H](OC)[C@H]1CCC[C@@H](/C=N/O)[C@@H]2CC

| conformer | shape | energy above the lowest (kJ/mol) |
| --- | --- | --- |
| 1 | C1-C2-O3-C4 177°; C2-O3-C4-C5 178°; C7-C8-O9-C10 -67°; C14-C15-C16-N17 -131°; C16-N17-O18-H46 -179° | 0.0 |
| 2 | C1-C2-O3-C4 174°; C2-O3-C4-C5 177°; C7-C8-O9-C10 -66°; C14-C15-C16-N17 3°; C16-N17-O18-H46 180° | 3.4 |
| 3 | C1-C2-O3-C4 -177°; C2-O3-C4-C5 64°; C7-C8-O9-C10 -80°; C14-C15-C16-N17 9°; C16-N17-O18-H46 179°; O3 on C4 axial; C19 on C4 equatorial; O9 on C8 axial; C12 on C11 equatorial | 12.5 |
| 4 | C1-C2-O3-C4 171°; C2-O3-C4-C5 39°; C7-C8-O9-C10 -83°; C14-C15-C16-N17 -21°; C16-N17-O18-H46 -178° | 17.7 |
| 5 | C1-C2-O3-C4 169°; C2-O3-C4-C5 46°; C7-C8-O9-C10 -164°; C14-C15-C16-N17 -16°; C16-N17-O18-H46 -180° | 22.7 |

CCO[C@@]12CCC[C@@H](OC)[C@H]1CCC[C@H](/C=N\O)[C@H]2CC

| conformer | shape | energy above the lowest (kJ/mol) |
| --- | --- | --- |
| 1 | C1-C2-O3-C4 -179°; C2-O3-C4-C5 -32°; C7-C8-O9-C10 -73°; C14-C15-C16-N17 -60°; C16-N17-O18-H46 180°; O3 on C4 axial; C19 on C4 equatorial; O9 on C8 axial; C12 on C11 equatorial | 0.0 |
| 2 | C1-C2-O3-C4 98°; C2-O3-C4-C5 -51°; C7-C8-O9-C10 -80°; C14-C15-C16-N17 81°; C16-N17-O18-H46 178°; O3 on C4 axial; C19 on C4 equatorial; O9 on C8 axial; C12 on C11 equatorial | 6.6 |
| 3 | C1-C2-O3-C4 161°; C2-O3-C4-C5 1°; C7-C8-O9-C10 -170°; C14-C15-C16-N17 117°; C16-N17-O18-H46 -179°; O3 on C4 axial; C19 on C4 equatorial; O9 on C8 axial; C12 on C11 equatorial | 14.7 |
| 4 | C1-C2-O3-C4 -100°; C2-O3-C4-C5 62°; C7-C8-O9-C10 -80°; C14-C15-C16-N17 114°; C16-N17-O18-H46 -178°; O3 on C4 axial; C19 on C4 equatorial; O9 on C8 axial; C12 on C11 equatorial | 19.2 |

CCO[C@@]12CCC[C@H](OC)[C@@H]1CCC[C@@H](/C=N/O)[C@H]2CC

| conformer | shape | energy above the lowest (kJ/mol) |
| --- | --- | --- |
| 1 | C1-C2-O3-C4 -179°; C2-O3-C4-C5 60°; C7-C8-O9-C10 170°; C14-C15-C16-N17 -3°; C16-N17-O18-H46 -180°; O3 on C4 axial; C19 on C4 equatorial; O9 on C8 equatorial; C12 on C11 axial | 0.0 |
| 2 | C1-C2-O3-C4 -179°; C2-O3-C4-C5 60°; C7-C8-O9-C10 169°; C14-C15-C16-N17 -117°; C16-N17-O18-H46 -179°; O3 on C4 axial; C19 on C4 equatorial; O9 on C8 equatorial; C12 on C11 axial | 1.2 |
| 3 | C1-C2-O3-C4 -176°; C2-O3-C4-C5 61°; C7-C8-O9-C10 78°; C14-C15-C16-N17 -120°; C16-N17-O18-H46 -179°; O3 on C4 axial; C19 on C4 equatorial; O9 on C8 equatorial; C12 on C11 axial | 3.3 |
| 4 | C1-C2-O3-C4 168°; C2-O3-C4-C5 -171°; C7-C8-O9-C10 78°; C14-C15-C16-N17 12°; C16-N17-O18-H46 179°; O3 on C4 axial; C19 on C4 equatorial; O9 on C8 equatorial; C12 on C11 axial | 10.1 |
| 5 | C1-C2-O3-C4 -170°; C2-O3-C4-C5 -169°; C7-C8-O9-C10 168°; C14-C15-C16-N17 -122°; C16-N17-O18-H46 -179°; O3 on C4 axial; C19 on C4 equatorial; O9 on C8 equatorial; C12 on C11 axial | 10.6 |

COC(=O)C[C@@H](F)C(C)=O

| conformer | shape | energy above the lowest (kJ/mol) |
| --- | --- | --- |
| 1 | C1-O2-C3-O4 -1°; O2-C3-C5-C6 166°; C3-C5-C6-F7 -65°; C5-C6-C8-C9 -130° | 0.0 |
| 2 | C1-O2-C3-O4 1°; O2-C3-C5-C6 -155°; C3-C5-C6-F7 72°; C5-C6-C8-C9 -131° | 4.6 |
| 3 | C1-O2-C3-O4 -1°; O2-C3-C5-C6 -40°; C3-C5-C6-F7 -53°; C5-C6-C8-C9 -130° | 6.1 |
| 4 | C1-O2-C3-O4 2°; O2-C3-C5-C6 149°; C3-C5-C6-F7 166°; C5-C6-C8-C9 -158° | 6.2 |

c1csc(CCC[C@@H]2O[C@@H]3CC[C@H]3CS2)n1

| conformer | shape | energy above the lowest (kJ/mol) |
| --- | --- | --- |
| 1 | S3-C4-C5-C6 66°; C4-C5-C6-C7 83°; C5-C6-C7-C8 -59°; C6-C7-C8-O9 -51°; C7 on C8 equatorial; C11 on C10 equatorial; C12 on C13 equatorial | 0.0 |
| 2 | S3-C4-C5-C6 77°; C4-C5-C6-C7 55°; C5-C6-C7-C8 53°; C6-C7-C8-O9 -179°; C7 on C8 equatorial; C11 on C10 equatorial; C12 on C13 equatorial | 1.0 |
| 3 | S3-C4-C5-C6 159°; C4-C5-C6-C7 -83°; C5-C6-C7-C8 61°; C6-C7-C8-O9 -76°; C7 on C8 equatorial; C11 on C10 equatorial; C12 on C13 equatorial | 1.2 |
| 4 | S3-C4-C5-C6 120°; C4-C5-C6-C7 -59°; C5-C6-C7-C8 -58°; C6-C7-C8-O9 -53°; C7 on C8 equatorial; C11 on C10 equatorial; C12 on C13 equatorial | 1.7 |
| 5 | S3-C4-C5-C6 -119°; C4-C5-C6-C7 63°; C5-C6-C7-C8 178°; C6-C7-C8-O9 -60°; C7 on C8 equatorial; C11 on C10 equatorial; C12 on C13 equatorial | 2.6 |